# Enthalpies of homolysis (calculated, isolated molecules, 298.15 K, machine-learned potential, ±0.02 eV)

## CCC1CCCC(F)N1

bond,radicals formed,enthalpy of homolysis (eV)
C-C,methyl radical ([CH3]) + [CH2]C1CCCC(F)N1,3.896
C-C,ethyl radical ([CH2]C) + FC1CCC[CH]N1,3.643
C-F,CCC1CCC[CH]N1 + fluorine atom ([F]),4.976
C-H,[CH2]CC1CCCC(F)N1 + hydrogen atom ([H]),4.363
C-H,C[CH]C1CCCC(F)N1 + hydrogen atom ([H]),4.290
C-H,CC[C]1CCCC(F)N1 + hydrogen atom ([H]),4.026
C-H,CCC1[CH]CCC(F)N1 + hydrogen atom ([H]),4.360
C-H,CCC1C[CH]CC(F)N1 + hydrogen atom ([H]),4.322
C-H,CCC1CC[CH]C(F)N1 + hydrogen atom ([H]),4.363
C-H,CCC1CCC[C](F)N1 + hydrogen atom ([H]),4.218
N-H,CCC1CCCC(F)[N]1 + hydrogen atom ([H]),4.267

## O=C(O)c1ncco1

bond,radicals formed,enthalpy of homolysis (eV)
C-O,O=[C]c1ncco1 + hydroxyl radical ([OH]),4.773
C-C,O=[C]O + [c]1ncco1,4.712
O-H,[O]C(=O)c1ncco1 + hydrogen atom ([H]),4.855
C-H,O=C(O)c1n[c]co1 + hydrogen atom ([H]),5.206
C-H,O=C(O)c1nc[c]o1 + hydrogen atom ([H]),5.296

## COC(CF)OC

bond,radicals formed,enthalpy of homolysis (eV)
C-O,methyl radical ([CH3]) + COC([O])CF,3.622
C-O,methoxy radical (C[O]) + CO[CH]CF,3.740
C-C,CO[CH]OC + [CH2]F,3.852
C-F,[CH2]C(OC)OC + fluorine atom ([F]),4.843
C-H,[CH2]OC(CF)OC + hydrogen atom ([H]),4.203
C-H,CO[C](CF)OC + hydrogen atom ([H]),4.130
C-H,COC([CH]F)OC + hydrogen atom ([H]),4.347

## CCCC(CS)N(C)C

bond,radicals formed,enthalpy of homolysis (eV)
C-C,methyl radical ([CH3]) + [CH2]CC(CS)N(C)C,3.829
C-C,ethyl radical ([CH2]C) + [CH2]C(CS)N(C)C,3.792
C-C,[CH2]CC + CN(C)[CH]CS,3.362
C-C,CCC[CH]N(C)C + [CH2]S,3.217
C-S,[CH2]C(CCC)N(C)C + sulfanyl radical ([SH]),3.250
C-N,CCC[CH]CS + C[N]C,3.289
C-N,CCCC(CS)[N]C + methyl radical ([CH3]),3.304
C-H,[CH2]CCC(CS)N(C)C + hydrogen atom ([H]),4.406
C-H,C[CH]CC(CS)N(C)C + hydrogen atom ([H]),4.206
C-H,CC[CH]C(CS)N(C)C + hydrogen atom ([H]),4.238
C-H,CCC[C](CS)N(C)C + hydrogen atom ([H]),3.854
C-H,CCCC([CH]S)N(C)C + hydrogen atom ([H]),3.995
S-H,CCCC(C[S])N(C)C + hydrogen atom ([H]),3.731
C-H,[CH2]N(C)C(CS)CCC + hydrogen atom ([H]),3.906

## COc1ncc(C)cn1

bond,radicals formed,enthalpy of homolysis (eV)
C-O,methyl radical ([CH3]) + Cc1cnc([O])nc1,3.368
C-O,methoxy radical (C[O]) + Cc1cn[c]nc1,4.644
C-C,COc1nc[c]cn1 + methyl radical ([CH3]),4.607
C-H,[CH2]Oc1ncc(C)cn1 + hydrogen atom ([H]),4.278
C-H,COc1n[c]c(C)cn1 + hydrogen atom ([H]),4.588
C-H,[CH2]c1cnc(OC)nc1 + hydrogen atom ([H]),3.916

## NCc1nc(O)c[nH]1

bond,radicals formed,enthalpy of homolysis (eV)
C-N,amino radical ([NH2]) + [CH2]c1nc(O)c[nH]1,3.163
C-C,[CH2]N + Oc1c[nH][c]n1,4.525
C-O,NCc1n[c]c[nH]1 + hydroxyl radical ([OH]),5.073
N-H,[NH]Cc1nc(O)c[nH]1 + hydrogen atom ([H]),4.331
C-H,N[CH]c1nc(O)c[nH]1 + hydrogen atom ([H]),3.613
O-H,NCc1nc([O])c[nH]1 + hydrogen atom ([H]),3.513
C-H,NCc1nc(O)[c][nH]1 + hydrogen atom ([H]),5.109
N-H,NCC1=NC(O)=C[N]1 + hydrogen atom ([H]),3.750

## CS(=O)CC(=N)N

bond,radicals formed,enthalpy of homolysis (eV)
C-S,methyl radical ([CH3]) + N=C(N)C[S]=O,2.465
C-S,C[S]=O + [CH2]C(=N)N,2.191
C-C,[CH2]S(C)=O + N=[C]N,4.027
C-N,CS(=O)C[C]=N + amino radical ([NH2]),4.329
C-H,[CH2]S(=O)CC(=N)N + hydrogen atom ([H]),4.455
C-H,CS(=O)[CH]C(=N)N + hydrogen atom ([H]),4.150
N-H,CS(=O)CC(=[N])N + hydrogen atom ([H]),4.173
N-H,CS(=O)CC([NH])=N + hydrogen atom ([H]),4.450

## COCP(C)C

bond,radicals formed,enthalpy of homolysis (eV)
C-O,methyl radical ([CH3]) + CP(C)C[O],3.296
C-O,methoxy radical (C[O]) + [CH2]P(C)C,3.420
C-P,[CH2]OC + C[P]C,2.958
C-P,COC[P]C + methyl radical ([CH3]),3.287
C-H,[CH2]OCP(C)C + hydrogen atom ([H]),4.176
C-H,CO[CH]P(C)C + hydrogen atom ([H]),3.979
C-H,[CH2]P(C)COC + hydrogen atom ([H]),4.271